# Enthalpies of isomers of C6H11NO, calculated (isolated molecules, 298.15 K, ±0.18 kcal/mol)

{"isomer": "CC(=O)/N=C/C(C)C", "enthalpy_above_the_lowest_of_these_kcal_per_mol": 0.0}
{"isomer": "CC(=O)/N=C\\C(C)C", "enthalpy_above_the_lowest_of_these_kcal_per_mol": 1.4}